**Conformers (calculated, gas phase, atoms numbered as in the SMILES, hydrogens last, ±0.4 kJ/mol)**

CCC[C@@H]1C[C@H](C(C)=O)SC[C@@H]1NOC(=O)c1ncns1

conformer  shape                                                                                                                                                                                          energy above the lowest (kJ/mol)
1          C1-C2-C3-C4 -57°; C2-C3-C4-C5 -59°; C5-C6-C7-C8 -176°; C11-C12-N13-O14 62°; C12-N13-O14-C15 -147°; C3 on C4 equatorial; C7 on C6 equatorial; N13 on C12 axial                                  0.00
2          C1-C2-C3-C4 -177°; C2-C3-C4-C5 -71°; C5-C6-C7-C8 168°; C11-C12-N13-O14 61°; C12-N13-O14-C15 90°; C3 on C4 equatorial; C7 on C6 equatorial; N13 on C12 axial                                    5.64
3          C1-C2-C3-C4 58°; C2-C3-C4-C5 -180°; C5-C6-C7-C8 78°; C11-C12-N13-O14 168°; C12-N13-O14-C15 127°; C3 on C4 equatorial; C7 on C6 equatorial; N13 on C12 axial; hydrogen bond N13-H···O16 2.07 Å  10.07
4          C1-C2-C3-C4 175°; C2-C3-C4-C5 38°; C5-C6-C7-C8 -177°; C11-C12-N13-O14 67°; C12-N13-O14-C15 114°; C3 on C4 equatorial; C7 on C6 equatorial; N13 on C12 axial; hydrogen bond N13-H···O16 2.00 Å  13.00
5          C1-C2-C3-C4 -174°; C2-C3-C4-C5 -68°; C5-C6-C7-C8 153°; C11-C12-N13-O14 -80°; C12-N13-O14-C15 111°                                                                                              13.84

C=CO[C@@H](/C=C/[C@H]1CO1)S(C)(=O)=O

conformer  shape                                                                                         energy above the lowest (kJ/mol)
1          C1-C2-O3-C4 -10°; C2-O3-C4-C5 88°; O3-C4-C5-C6 3°; C5-C6-C7-C8 152°; O3-C4-S10-C11 -57°       0.00
2          C1-C2-O3-C4 -7°; C2-O3-C4-C5 83°; O3-C4-C5-C6 15°; C5-C6-C7-C8 -67°; O3-C4-S10-C11 58°        3.95
3          C1-C2-O3-C4 -176°; C2-O3-C4-C5 157°; O3-C4-C5-C6 -154°; C5-C6-C7-C8 -68°; O3-C4-S10-C11 -63°  5.38
4          C1-C2-O3-C4 -176°; C2-O3-C4-C5 78°; O3-C4-C5-C6 12°; C5-C6-C7-C8 -68°; O3-C4-S10-C11 56°      8.64
5          C1-C2-O3-C4 178°; C2-O3-C4-C5 -61°; O3-C4-C5-C6 -11°; C5-C6-C7-C8 -67°; O3-C4-S10-C11 46°     9.15

C=CO[C@@H](/C=C\[C@@H]1CO1)S(C)(=O)=O

conformer  shape                                                                                          energy above the lowest (kJ/mol)
1          C1-C2-O3-C4 -180°; C2-O3-C4-C5 157°; O3-C4-C5-C6 -160°; C5-C6-C7-C8 -144°; O3-C4-S10-C11 -61°  0.00
2          C1-C2-O3-C4 -171°; C2-O3-C4-C5 82°; O3-C4-C5-C6 -131°; C5-C6-C7-C8 103°; O3-C4-S10-C11 53°     7.40
3          C1-C2-O3-C4 -173°; C2-O3-C4-C5 156°; O3-C4-C5-C6 -140°; C5-C6-C7-C8 61°; O3-C4-S10-C11 175°    9.97